Enthalpies of homolysis, computed (gas phase, 298.15 K, ±2 kJ/mol)

Nc1ccc(C2CCC2C(F)(F)F)cc1:

bond: radicals formed | enthalpy of homolysis (kJ/mol)
- C-N: amino radical ([NH2]) + FC(F)(F)C1CCC1c1cc[c]cc1 | 437
- C-C: Nc1cc[c]cc1 + FC(F)(F)C1[CH]CC1 | 441
- C-C: Nc1ccc(C2[CH]CC2)cc1 + F[C](F)F | 431
- C-F: Nc1ccc(C2CCC2[C](F)F)cc1 + fluorine atom ([F]) | 532
- N-H: [NH]c1ccc(C2CCC2C(F)(F)F)cc1 + hydrogen atom ([H]) | 379
- C-H: Nc1[c]cc(C2CCC2C(F)(F)F)cc1 + hydrogen atom ([H]) | 473
- C-H: Nc1c[c]c(C2CCC2C(F)(F)F)cc1 + hydrogen atom ([H]) | 468
- C-H: Nc1ccc([C]2CCC2C(F)(F)F)cc1 + hydrogen atom ([H]) | 362
- C-H: Nc1ccc(C2[CH]CC2C(F)(F)F)cc1 + hydrogen atom ([H]) | 420
- C-H: Nc1ccc(C2C[CH]C2C(F)(F)F)cc1 + hydrogen atom ([H]) | 424
- C-H: Nc1ccc(C2CC[C]2C(F)(F)F)cc1 + hydrogen atom ([H]) | 428

O=C(O)C1CCC1C1CC1:

- C-O: O=[C]C1CCC1C1CC1 + hydroxyl radical ([OH]) | 456
- C-C: O=[C]O + [CH]1CCC1C1CC1 | 396
- C-C: O=C(O)C1[CH]CC1 + [CH]1CC1 | 422
- O-H: [O]C(=O)C1CCC1C1CC1 + hydrogen atom ([H]) | 456
- C-H: O=C(O)[C]1CCC1C1CC1 + hydrogen atom ([H]) | 394
- C-H: O=C(O)C1[CH]CC1C1CC1 + hydrogen atom ([H]) | 422
- C-H: O=C(O)C1C[CH]C1C1CC1 + hydrogen atom ([H]) | 423
- C-H: O=C(O)C1CC[C]1C1CC1 + hydrogen atom ([H]) | 405
- C-H: O=C(O)C1CCC1[C]1CC1 + hydrogen atom ([H]) | 445
- C-H: O=C(O)C1CCC1C1[CH]C1 + hydrogen atom ([H]) | 456